Calculated reaction enthalpies from bond strengths (gas phase, 298.15 K, bond dissociation enthalpies in kJ/mol, ±2 kJ/mol)

NCC(=O)C=CCC=O + C (methane) → CCN (ethylamine) + O=CC=CCC=O: ΔH 36.5 kJ/mol
  broken: C-C in NCC(=O)C=CCC=O 323.1, C-H in C (methane) 438.0
  formed: C-C in CCN (ethylamine) 345.1, C-H in O=CC=CCC=O 379.5